Calculated conformers (isolated molecules, atoms numbered as in the SMILES, hydrogens last, from a machine-learned potential, ±0.1 kcal/mol)

CC(C)(C)[C@H](/N=C/c1ccccc1)O[C@H]1CCCCCN1:

| conformer | shape | relative energy (kcal/mol) |
| --- | --- | --- |
| 1 | C1-C2-C5-N6 -58°; C2-C5-N6-C7 114°; N6-C7-C8-C9 -175°; C2-C5-O14-C15 -175°; C5-O14-C15-C16 145°; hydrogen bond N21-H···N6 2.29 Å | 0.00 |
| 2 | C1-C2-C5-N6 -177°; C2-C5-N6-C7 -128°; N6-C7-C8-C9 -1°; C2-C5-O14-C15 -121°; C5-O14-C15-C16 171° | 0.27 |
| 3 | C1-C2-C5-N6 -57°; C2-C5-N6-C7 -123°; N6-C7-C8-C9 6°; C2-C5-O14-C15 -123°; C5-O14-C15-C16 172° | 0.30 |
| 4 | C1-C2-C5-N6 -55°; C2-C5-N6-C7 -116°; N6-C7-C8-C9 -178°; C2-C5-O14-C15 -153°; C5-O14-C15-C16 99° | 0.67 |
| 5 | C1-C2-C5-N6 -174°; C2-C5-N6-C7 -113°; N6-C7-C8-C9 -179°; C2-C5-O14-C15 -134°; C5-O14-C15-C16 166° | 0.91 |

CC(C)(C)[C@H](/N=C\c1ccccc1)O[C@H]1CCCCCN1:

| conformer | shape | relative energy (kcal/mol) |
| --- | --- | --- |
| 1 | C1-C2-C5-N6 -60°; C2-C5-N6-C7 134°; N6-C7-C8-C9 -58°; C2-C5-O14-C15 -167°; C5-O14-C15-C16 69° | 0.00 |
| 2 | C1-C2-C5-N6 179°; C2-C5-N6-C7 104°; N6-C7-C8-C9 58°; C2-C5-O14-C15 176°; C5-O14-C15-C16 140° | 1.70 |
| 3 | C1-C2-C5-N6 -62°; C2-C5-N6-C7 104°; N6-C7-C8-C9 -129°; C2-C5-O14-C15 -128°; C5-O14-C15-C16 170° | 2.15 |

C=CCC=C=CC#N:

| conformer | shape | relative energy (kcal/mol) |
| --- | --- | --- |
| 1 | C1-C2-C3-C4 116°; C2-C3-C4-C5 115° | 0.00 |
| 2 | C1-C2-C3-C4 -10°; C2-C3-C4-C5 118° | 0.04 |
| 3 | C1-C2-C3-C4 -121°; C2-C3-C4-C5 119° | 0.34 |
| 4 | C1-C2-C3-C4 120°; C2-C3-C4-C5 -120° | 0.42 |

CN(C)/C=C/N(C)CC#N:

| conformer | shape | relative energy (kcal/mol) |
| --- | --- | --- |
| 1 | C1-N2-C4-C5 -142°; C4-C5-N6-C7 -6°; C5-N6-C8-C9 70° | 0.00 |
| 2 | C1-N2-C4-C5 4°; C4-C5-N6-C7 -133°; C5-N6-C8-C9 -70° | 0.81 |
| 3 | C1-N2-C4-C5 -136°; C4-C5-N6-C7 130°; C5-N6-C8-C9 -172° | 1.85 |

CS(=O)(=O)[C@H]1C[C@H]2CCCN[C@@H]2CC[C@@]1(O)Cl:

| conformer | shape | relative energy (kcal/mol) |
| --- | --- | --- |
| 1 | C1-S2-C5-C6 -54°; C14-C15-O16-H37 -171°; C6 on C7 equatorial; C13 on C12 equatorial; hydrogen bond O16-H···O3 1.88 Å | 0.00 |
| 2 | C1-S2-C5-C6 76°; C14-C15-O16-H37 -176°; C6 on C7 equatorial; C13 on C12 equatorial; hydrogen bond O16-H···O3 1.90 Å | 1.46 |
| 3 | C1-S2-C5-C6 -49°; C14-C15-O16-H37 -172°; C6 on C7 equatorial; C13 on C12 equatorial; hydrogen bond O16-H···O4 1.83 Å | 1.71 |
| 4 | C1-S2-C5-C6 80°; C14-C15-O16-H37 -177°; C6 on C7 equatorial; C13 on C12 equatorial; hydrogen bond O16-H···O3 1.86 Å | 2.76 |

CS(=O)(=O)[C@H]1C[C@@H]2CCCN[C@H]2CC[C@]1(O)Cl:

| conformer | shape | relative energy (kcal/mol) |
| --- | --- | --- |
| 1 | C1-S2-C5-C6 152°; C14-C15-O16-H37 167°; C6 on C7 equatorial; C13 on C12 equatorial; hydrogen bond O16-H···O4 1.80 Å | 0.00 |
| 2 | C1-S2-C5-C6 -48°; C14-C15-O16-H37 -175°; C6 on C7 equatorial; C13 on C12 equatorial; hydrogen bond O16-H···O3 1.92 Å | 0.45 |
| 3 | C1-S2-C5-C6 156°; C14-C15-O16-H37 165°; C6 on C7 equatorial; C13 on C12 equatorial; hydrogen bond O16-H···O3 1.80 Å | 0.70 |
| 4 | C1-S2-C5-C6 150°; C14-C15-O16-H37 -44°; C6 on C7 equatorial; C13 on C12 equatorial | 0.99 |
| 5 | C1-S2-C5-C6 85°; C14-C15-O16-H37 -177°; C6 on C7 equatorial; C13 on C12 equatorial; hydrogen bond O16-H···O4 1.92 Å | 2.04 |